# Electron affinities of radicals, calculated (isolated molecules, 298.15 K, from a machine-learned potential, ±0.03 eV)

radical: anion; electron affinity (eV)
- [CH2]C(=O)SCC1CC1: [CH2-]C(=O)SCC1CC1; 2.185
- c1nnc2c(n1)CC(CCCc1cscn1)CC[N]2: c1nnc2c(n1)CC(CCCc1cscn1)CC[N-]2; 2.497
- CS(=O)(=O)[C]1COC(=O)C1c1ccc(C#N)cc1: CS(=O)(=O)[C-]1COC(=O)C1c1ccc(C#N)cc1; 3.061
- [CH2]S(=O)(=O)C1COC(=O)C1c1ccc(C#N)cc1: [CH2-]S(=O)(=O)C1COC(=O)C1c1ccc(C#N)cc1; 3.194
- CS(=O)(=O)C1COC(=O)[C]1c1ccc(C#N)cc1: CS(=O)(=O)C1COC(=O)[C-]1c1ccc(C#N)cc1; 3.250
- N=C(CB([O])O)OCc1ccc([N+](=O)[O-])cc1: N=C(CB([O-])O)OCc1ccc([N+](=O)[O-])cc1; 3.486